**Computed reaction enthalpies from bond strengths (isolated molecules, 298.15 K, bond dissociation enthalpies in kcal/mol, ±0.6 kcal/mol)**

ClC(Cl)c1ccccc1 + chlorine (ClCl) -> hydrogen chloride (Cl) + Clc1ccc(C(Cl)Cl)cc1: ΔH -29.0 kcal/mol
  broken: H-C in ClC(Cl)c1ccccc1 113.1, Cl-Cl in chlorine (ClCl) 57.8
  formed: H-Cl in hydrogen chloride (Cl) 103.0, C-Cl in Clc1ccc(C(Cl)Cl)cc1 96.9

CCN1CCC(Cc2ccccc2)CC1=O + chloromethane (CCl) -> methane (C) + O=C1CC(Cc2ccccc2)CCN1CCCl: ΔH -5.2 kcal/mol
  broken: H-C in CCN1CCC(Cc2ccccc2)CC1=O 102.1, C-Cl in chloromethane (CCl) 83.6
  formed: H-C in methane (C) 104.7, C-Cl in O=C1CC(Cc2ccccc2)CCN1CCCl 86.2

C=Cc1cccc2ccc(SC)cc12 + hydrogen ([H][H]) -> 1-vinylnaphthalene (C=Cc1cccc2ccccc12) + methanethiol (CS): ΔH -7.4 kcal/mol
  broken: C-S in C=Cc1cccc2ccc(SC)cc12 87.2, H-H in hydrogen ([H][H]) 104.1
  formed: C-H in 1-vinylnaphthalene (C=Cc1cccc2ccccc12) 112.6, S-H in methanethiol (CS) 86.1

CSC(O)CC(C)=O + hydrogen ([H][H]) -> water (O) + CSCCC(C)=O: ΔH -16.0 kcal/mol
  broken: O-C in CSC(O)CC(C)=O 90.9, H-H in hydrogen ([H][H]) 104.1
  formed: O-H in water (O) 118.6, C-H in CSCCC(C)=O 92.4